Calculated bond strengths (isolated molecules, 298.15 K, some bonds left out, ±0.5 kcal/mol)

CC=C(C)Br

bond: radicals formed, bond dissociation enthalpy (kcal/mol)
C-C: methyl radical ([CH3]) + [CH]=C(C)Br, 100.8
C-C: CC=[C]Br + methyl radical ([CH3]), 101.2
C-Br: C[C]=CC + bromine atom ([Br]), 80.2
C-H: [CH2]C=C(C)Br + hydrogen atom ([H]), 86.4
C-H: C[C]=C(C)Br + hydrogen atom ([H]), 106.1
C-H: [CH2]C(Br)=CC + hydrogen atom ([H]), 89.2

CC=C(C)[N+](=O)[O-]

C-C: methyl radical ([CH3]) + [CH]=C(C)[N+](=O)[O-], 104.2
C-C: CC=[C][N+](=O)[O-] + methyl radical ([CH3]), 108.5
C-H: [CH2]C=C(C)[N+](=O)[O-] + hydrogen atom ([H]), 85.3
C-H: C[C]=C(C)[N+](=O)[O-] + hydrogen atom ([H]), 108.9
C-H: [CH2]C(=CC)[N+](=O)[O-] + hydrogen atom ([H]), 89.4
C-N: C[C]=CC + O=[N+][O-], 71.0

CC=C(C)c1ccc(N)cc1

C-C: methyl radical ([CH3]) + [CH]=C(C)c1ccc(N)cc1, 100.2
C-C: CC=[C]c1ccc(N)cc1 + methyl radical ([CH3]), 92.3
C-C: C[C]=CC + Nc1cc[c]cc1, 112.8
C-N: CC=C(C)c1cc[c]cc1 + amino radical ([NH2]), 104.0
C-H: [CH2]C=C(C)c1ccc(N)cc1 + hydrogen atom ([H]), 82.2
C-H: C[C]=C(C)c1ccc(N)cc1 + hydrogen atom ([H]), 107.4
C-H: CC=C(C)c1[c]cc(N)cc1 + hydrogen atom ([H]), 111.5
C-H: CC=C(C)c1c[c]c(N)cc1 + hydrogen atom ([H]), 112.9
N-H: CC=C(C)c1ccc([NH])cc1 + hydrogen atom ([H]), 89.1

CCC(C)=CCCO

C-C: methyl radical ([CH3]) + [CH2]C(C)=CCCO, 75.5
C-C: ethyl radical ([CH2]C) + C[C]=CCCO, 97.1
C-C: CC[C]=CCCO + methyl radical ([CH3]), 98.4
C-C: [CH]=C(C)CC + [CH2]CO, 101.6
C-C: [CH2]C=C(C)CC + [CH2]O, 72.1
C-O: [CH2]CC=C(C)CC + hydroxyl radical ([OH]), 96.0
C-H: [CH2]CC(C)=CCCO + hydrogen atom ([H]), 101.4
C-H: C[CH]C(C)=CCCO + hydrogen atom ([H]), 85.6
C-H: [CH2]C(=CCCO)CC + hydrogen atom ([H]), 87.5
C-H: CCC(C)=[C]CCO + hydrogen atom ([H]), 107.8
C-H: CCC(C)=C[CH]CO + hydrogen atom ([H]), 86.7
C-H: CCC(C)=CC[CH]O + hydrogen atom ([H]), 95.1
O-H: CCC(C)=CCC[O] + hydrogen atom ([H]), 106.3

CCC(C)=Cc1ccncc1

C-C: methyl radical ([CH3]) + [CH2]C(C)=Cc1ccncc1, 72.5
C-C: ethyl radical ([CH2]C) + C[C]=Cc1ccncc1, 96.0
C-C: CC[C]=Cc1ccncc1 + methyl radical ([CH3]), 97.2
C-C: [CH]=C(C)CC + [c]1ccncc1, 115.2
C-H: [CH2]CC(C)=Cc1ccncc1 + hydrogen atom ([H]), 101.8
C-H: C[CH]C(C)=Cc1ccncc1 + hydrogen atom ([H]), 83.4
C-H: [CH2]C(=Cc1ccncc1)CC + hydrogen atom ([H]), 85.5
C-H: CCC(C)=[C]c1ccncc1 + hydrogen atom ([H]), 102.3
C-H: CCC(C)=Cc1[c]cncc1 + hydrogen atom ([H]), 111.3
C-H: CCC(C)=Cc1c[c]ncc1 + hydrogen atom ([H]), 107.2

CCC=C(C)C(C)C

C-C: methyl radical ([CH3]) + [CH2]C=C(C)C(C)C, 73.4
C-C: ethyl radical ([CH2]C) + [CH]=C(C)C(C)C, 99.1
C-C: CCC=[C]C(C)C + methyl radical ([CH3]), 97.3
C-C: C[C]=CCC + isopropyl radical (C[CH]C), 94.7
C-C: C[CH]C(C)=CCC + methyl radical ([CH3]), 74.2
C-H: [CH2]CC=C(C)C(C)C + hydrogen atom ([H]), 101.5
C-H: C[CH]C=C(C)C(C)C + hydrogen atom ([H]), 83.5
C-H: CC[C]=C(C)C(C)C + hydrogen atom ([H]), 107.6
C-H: [CH2]C(=CCC)C(C)C + hydrogen atom ([H]), 87.2
C-H: CCC=C(C)[C](C)C + hydrogen atom ([H]), 85.7
C-H: [CH2]C(C)C(C)=CCC + hydrogen atom ([H]), 101.2

CCC=C(C)NC(C)=O

C-C: methyl radical ([CH3]) + [CH2]C=C(C)NC(C)=O, 71.6
C-C: ethyl radical ([CH2]C) + [CH]=C(C)NC(C)=O, 100.0
C-C: CCC=[C]NC(C)=O + methyl radical ([CH3]), 98.3
C-N: C[C]=CCC + CC([NH])=O, 104.9
C-N: CCC=C(C)[NH] + acetyl radical (C[C]=O), 78.0
C-C: CCC=C(C)N[C]=O + methyl radical ([CH3]), 86.1
C-H: [CH2]CC=C(C)NC(C)=O + hydrogen atom ([H]), 100.5
C-H: C[CH]C=C(C)NC(C)=O + hydrogen atom ([H]), 81.7
C-H: CC[C]=C(C)NC(C)=O + hydrogen atom ([H]), 109.5
C-H: [CH2]C(=CCC)NC(C)=O + hydrogen atom ([H]), 88.2
N-H: CCC=C(C)[N]C(C)=O + hydrogen atom ([H]), 90.4
C-H: [CH2]C(=O)NC(C)=CCC + hydrogen atom ([H]), 98.3

COC(=O)C(C)=CC(C)(C)C

C-O: methyl radical ([CH3]) + CC(=CC(C)(C)C)C([O])=O, 85.9
C-O: methoxy radical (C[O]) + CC([C]=O)=CC(C)(C)C, 98.1
C-C: CO[C]=O + C[C]=CC(C)(C)C, 99.3
C-C: COC(=O)[C]=CC(C)(C)C + methyl radical ([CH3]), 98.5
C-C: [CH]=C(C)C(=O)OC + tert-butyl radical (C[C](C)C), 95.2
C-C: COC(=O)C(C)=C[C](C)C + methyl radical ([CH3]), 69.6
C-H: [CH2]OC(=O)C(C)=CC(C)(C)C + hydrogen atom ([H]), 98.9
C-H: [CH2]C(=CC(C)(C)C)C(=O)OC + hydrogen atom ([H]), 88.2
C-H: COC(=O)C(C)=[C]C(C)(C)C + hydrogen atom ([H]), 106.4
C-H: [CH2]C(C)(C)C=C(C)C(=O)OC + hydrogen atom ([H]), 100.9